Calculated proton affinities of CC(=O)NC1CCCC(CO)C1 (isolated molecules, 298.15 K, ±0.5 kcal/mol)

ion formed,atom,proton affinity (kcal/mol)
CC(=[OH+])NC1CCCC(CO)C1,O,219.9